Computed conformers of CN(C)[C@@H](O)/C=C\Br (gas phase, atoms numbered as in the SMILES, hydrogens last, ±0.004 eV):

conformer,shape,energy above the lowest (eV)
1,C1-N2-C4-O5 165°; N2-C4-O5-H16 -47°; N2-C4-C6-C7 101°,0.000
2,C1-N2-C4-O5 62°; N2-C4-O5-H16 51°; N2-C4-C6-C7 119°,0.060
3,C1-N2-C4-O5 -62°; N2-C4-O5-H16 82°; N2-C4-C6-C7 -103°,0.088
4,C1-N2-C4-O5 -56°; N2-C4-O5-H16 -174°; N2-C4-C6-C7 122°,0.090